Conformers of CC(=O)c1cccc(C(N)=O)c1[N+](=O)[O-] (computed, isolated molecules, atoms numbered as in the SMILES, hydrogens last, ±0.4 kJ/mol)

| conformer | shape | relative energy (kJ/mol) |
| --- | --- | --- |
| 1 | C1-C2-C4-C5 1°; C7-C8-C9-N10 -144°; C8-C9-N10-H22 -179°; C8-C12-N13-O14 86°; hydrogen bond N10-H···O15 2.09 Å | 0.0 |
| 2 | C1-C2-C4-C5 152°; C7-C8-C9-N10 -150°; C8-C9-N10-H22 177°; C8-C12-N13-O14 -83°; hydrogen bond N10-H···O14 2.05 Å | 2.2 |
| 3 | C1-C2-C4-C5 145°; C7-C8-C9-N10 -47°; C8-C9-N10-H22 -173°; C8-C12-N13-O14 120° | 3.9 |
| 4 | C1-C2-C4-C5 -70°; C7-C8-C9-N10 -60°; C8-C9-N10-H22 -173°; C8-C12-N13-O14 -42° | 6.4 |